Computed reaction enthalpies from bond strengths (isolated molecules, 298.15 K, bond dissociation enthalpies in kJ/mol, machine-learned potential, ±2 kJ/mol)

COC(=O)C=CCl + hydrogen, [H][H] → O=C(O)C=CCl + methane, C; broken O-C in COC(=O)C=CCl 372.2, H-H in hydrogen, [H][H] 435.4; formed O-H in O=C(O)C=CCl 462.6, C-H in methane, C 438.0; ΔH 807.6 - 900.6 = -93.0 kJ/mol

CON1CCC(C#N)C1 + hydrogen chloride, Cl → CON1CCC(Cl)(C#N)C1 + hydrogen, [H][H]; broken C-H in CON1CCC(C#N)C1 376.1, Cl-H in hydrogen chloride, Cl 431.1; formed C-Cl in CON1CCC(Cl)(C#N)C1 291.2, H-H in hydrogen, [H][H] 435.4; ΔH 807.2 - 726.6 = 80.6 kJ/mol

Oc1c[nH]c2cc(S)ccc12 + water, O → Oc1ccc2c(O)c[nH]c2c1 + hydrogen sulfide, S; broken C-S in Oc1c[nH]c2cc(S)ccc12 367.4, O-H in water, O 496.4; formed C-O in Oc1ccc2c(O)c[nH]c2c1 464.1, S-H in hydrogen sulfide, S 380.5; ΔH 863.8 - 844.6 = 19.2 kJ/mol